Reaction thermochemistry, computed (isolated molecules, 298.15 K, ±3 kJ/mol):

reaction	type	heat of reaction (kJ/mol)	Gibbs energy of reaction (kJ/mol)
CC(=O)OC1CC(=O)N(C(=O)O)C1 + ClCl = O=C(CCl)OC1CC(=O)N(C(=O)O)C1 + Cl	chlorination of a saturated carbon	-87.9	-84.7
CC(=O)OC1CC(=O)N(C(C)(C)C)C1 + O = CC(=O)O + CC(C)(C)N1CC(O)CC1=O	hydrolysis of the C(=O)-O bond	16.3	9.6
CC(=O)OC1CC(=O)N(C2CC2)C1 + ClCl = CC(=O)OC1(Cl)CC(=O)N(C2CC2)C1 + Cl	chlorination of a saturated carbon	-118.2	-114.1